Geometry, computed (isolated molecules, Å, at the energy minimum)

41
C13H25NO2
H 0.80 -3.76 0.20
N 1.58 2.41 -1.96
C -0.36 1.09 2.38
H -1.99 -0.14 0.54
O -0.72 0.83 -2.42
H -2.49 1.11 -1.43
H 1.53 0.82 1.44
H -0.43 -3.20 2.25
H -0.94 -1.56 2.62
O 2.79 2.20 -0.06
H 0.76 2.04 -2.43
H 1.62 -1.09 2.62
H 0.83 -0.30 -0.59
C 1.72 -1.71 1.73
C 1.70 2.22 -0.62
H -1.43 1.12 2.17
H -1.56 -1.13 -0.83
H -2.33 -0.02 -3.40
H -1.63 -2.41 1.23
H -0.91 3.06 -1.23
H -0.77 -0.04 -4.24
C 0.49 0.89 1.12
C 0.15 -0.36 0.27
C 0.62 -2.76 -0.22
C -0.71 -2.25 1.80
C -1.43 0.98 -1.19
C 0.42 2.13 0.21
H 1.48 -2.49 -0.83
H 2.45 2.38 -2.46
C -0.93 2.25 -0.51
H 1.99 -2.72 2.05
H -0.18 0.30 3.11
C 0.43 -1.74 0.91
H -0.09 2.03 2.85
H -1.06 -1.16 -2.90
H -0.26 -2.82 -0.86
C -1.26 -0.15 -3.27
H 2.55 -1.31 1.14
C -1.27 -0.23 -0.28
H -1.67 2.52 0.24
H 0.51 3.00 0.86
SMILES: CO[C@H]1C[C@H](C(C)(C)C)[C@H](C)[C@@H](C(N)=O)C1

41
C13H25NO2
H 2.71 -0.98 2.39
H -1.57 -2.20 -1.62
H 1.53 0.82 1.26
H 4.27 -1.39 1.78
C -0.76 0.87 -1.01
H 1.92 0.75 -1.76
H -3.23 -2.27 -1.03
H 1.82 3.78 0.39
C 0.98 -1.76 -0.98
H -0.75 0.46 1.07
H 0.36 -2.65 -0.95
H 0.71 -1.43 1.10
H -2.67 -2.75 1.33
H -1.72 1.38 -1.04
H -1.41 -1.83 2.16
H 0.56 4.51 -0.62
H 0.38 4.47 1.15
C -2.37 -1.62 -1.16
C 3.14 -0.33 0.47
C -1.96 -1.05 0.20
C 0.33 1.92 -0.91
H -4.04 -0.83 0.77
C -1.74 -2.20 1.19
O 3.99 -0.25 -0.40
O 0.04 2.70 0.25
H 2.49 2.01 -0.70
H 0.30 2.57 -1.79
N 3.36 -1.02 1.62
H -0.64 0.35 -1.97
C 1.75 0.27 0.33
H 0.82 -1.28 -1.95
C 0.74 3.92 0.28
C 0.67 -0.83 0.19
H -2.65 -0.83 -1.85
C -0.71 -0.13 0.15
H -0.99 -2.91 0.83
H -2.93 0.14 1.75
H -3.34 0.65 0.11
C -3.13 -0.22 0.74
C 1.71 1.26 -0.82
H 2.02 -2.09 -0.95
SMILES: CO[C@H]1C[C@H](C(N)=O)[C@H](C)[C@H](C(C)(C)C)C1